# Computed conformers of C=C[C@H](S)[C@]1(S(=O)(=O)[C@@H](NO)C(=O)O)C[C@@]1(C)/C=N\O (gas phase, atoms numbered as in the SMILES, hydrogens last, ±0.4 kJ/mol)

| conformer | shape | energy above the lowest (kJ/mol) |
| --- | --- | --- |
| 1 | C1-C2-C3-S4 -118°; C2-C3-S4-H25 -40°; C2-C3-C5-S6 48°; C3-C5-S6-O7 -179°; C5-S6-C9-N10 130°; hydrogen bond O11-H···O7 1.98 Å | 0.00 |
| 2 | C1-C2-C3-S4 2°; C2-C3-S4-H25 168°; C2-C3-C5-S6 -145°; C3-C5-S6-O7 -163°; C5-S6-C9-N10 -168°; hydrogen bond O14-H···O20 1.76 Å | 4.10 |
| 3 | C1-C2-C3-S4 -116°; C2-C3-S4-H25 171°; C2-C3-C5-S6 -94°; C3-C5-S6-O7 -179°; C5-S6-C9-N10 90° | 4.73 |
| 4 | C1-C2-C3-S4 -14°; C2-C3-S4-H25 163°; C2-C3-C5-S6 -106°; C3-C5-S6-O7 -52°; C5-S6-C9-N10 -66°; hydrogen bond O14-H···O8 2.01 Å | 5.06 |
| 5 | C1-C2-C3-S4 -114°; C2-C3-S4-H25 50°; C2-C3-C5-S6 88°; C3-C5-S6-O7 -161°; C5-S6-C9-N10 161°; hydrogen bond O14-H···O7 1.89 Å | 6.78 |